## Enthalpies of isomers, computed (isolated molecules, 298.15 K)

### C8H9NO2 (±0.2 kcal/mol)

isomer: relative enthalpy (kcal/mol)
N#C[C@H]1C[C@H](C2CC2)C(=O)O1: 0.0
N#C[C@H]1C[C@@H](C2CC2)C(=O)O1: 0.5

### C7H12NO3P (±0.5 kcal/mol)

CP(C)C(=O)/C=C\[C@H](O)C(N)=O: 0.0
COC(=O)[C@](O)(C#N)CP(C)C: 5.3
C=C(CO/C=C/P(C)C)[N+](=O)[O-]: 94.9
C=CO[C@H](/C=C\P(C)C)[N+](=O)[O-]: 95.2
C=CO[C@H](/C=C/[N+](=O)[O-])P(C)C: 96.9

### C8H13NO2 (±0.2 kcal/mol)

COC(=O)C/N=C/CC1CC1: 0.0
COC(=O)C/N=C\CC1CC1: 2.2

### C11H7ClF3N5O2S (±0.3 kcal/mol)

CCc1nc(C(=O)O)cnc1/N=C(\c1nnc(Cl)s1)C(F)(F)F: 0.0
CCc1nc(C(=O)O)cnc1/N=C(/c1nnc(Cl)s1)C(F)(F)F: 1.4

### C5H8N2O3 (±0.2 kcal/mol)

CC(=O)O[C@H]1N[C@@H]1C(N)=O: 0.0
CC(=O)O[C@H]1N[C@H]1C(N)=O: 0.8

### C3H2ClN3O2 (±0.19 kcal/mol)

O/N=C/c1nnc(Cl)o1: 0.0
O/N=C\c1nnc(Cl)o1: 1.5

### C10H20N2OSi (±0.6 kcal/mol)

CCc1cc(N(N)[Si](C)(C)C)c(C)o1: 0.0
C=C[C@H](N/C=C\NC(C)=O)[Si](C)(C)C: 2.4

### C5H7F3N2O (±0.2 kcal/mol)

NC(=O)C/C=N/CC(F)(F)F: 0.0
NC(=O)C/C=N\CC(F)(F)F: 4.7